Conformers, calculated (gas phase, atoms numbered as in the SMILES, hydrogens last, machine-learned potential, ±0.004 eV):

CS(=O)(=O)[C@]12NC[C@H](/C=N/O)[C@]1(C/C=N/O)C[C@@H]1CCNCC[C@H]12

conformer: shape | ΔE (eV)
- 1: C1-S2-C5-N6 -76°; C7-C8-C9-N10 122°; C9-N10-O11-H33 -180°; C8-C12-C13-C14 -84°; C12-C13-C14-N15 -123° | 0.000
- 2: C1-S2-C5-N6 168°; C7-C8-C9-N10 -155°; C9-N10-O11-H33 174°; C8-C12-C13-C14 -82°; C12-C13-C14-N15 104° | 0.062
- 3: C1-S2-C5-N6 -72°; C7-C8-C9-N10 122°; C9-N10-O11-H33 180°; C8-C12-C13-C14 -84°; C12-C13-C14-N15 -124° | 0.085
- 4: C1-S2-C5-N6 -64°; C7-C8-C9-N10 -165°; C9-N10-O11-H33 -176°; C8-C12-C13-C14 51°; C12-C13-C14-N15 -102° | 0.137

CS(=O)(=O)[C@]12NC[C@H](/C=N\O)[C@@]1(C/C=N/O)C[C@@H]1CCNCC[C@@H]12

- 1: C1-S2-C5-N6 -61°; C7-C8-C9-N10 126°; C9-N10-O11-H33 -179°; C8-C12-C13-C14 63°; C12-C13-C14-N15 113° | 0.000
- 2: C1-S2-C5-N6 -59°; C7-C8-C9-N10 136°; C9-N10-O11-H33 -180°; C8-C12-C13-C14 73°; C12-C13-C14-N15 -130° | 0.042
- 3: C1-S2-C5-N6 174°; C7-C8-C9-N10 131°; C9-N10-O11-H33 -178°; C8-C12-C13-C14 71°; C12-C13-C14-N15 121° | 0.106
- 4: C1-S2-C5-N6 47°; C7-C8-C9-N10 135°; C9-N10-O11-H33 -178°; C8-C12-C13-C14 67°; C12-C13-C14-N15 115° | 0.119
- 5: C1-S2-C5-N6 52°; C7-C8-C9-N10 146°; C9-N10-O11-H33 -179°; C8-C12-C13-C14 164°; C12-C13-C14-N15 -104° | 0.174

C[C@H](Cc1n[nH]nc1C(=O)O)C(=O)[C@]1(C(C)(C)C)CCCN1

- 1: C1-C2-C3-C4 61°; C2-C3-C4-N5 -107°; N7-C8-C9-O10 -180°; C8-C9-O11-H30 0°; C1-C2-C12-O13 53°; hydrogen bond O11-H···N7 2.15 Å | 0.000
- 2: C1-C2-C3-C4 170°; C2-C3-C4-N5 104°; N7-C8-C9-O10 -177°; C8-C9-O11-H30 0°; C1-C2-C12-O13 59°; hydrogen bond O11-H···N7 2.17 Å | 0.028
- 3: C1-C2-C3-C4 68°; C2-C3-C4-N5 77°; N7-C8-C9-O10 -179°; C8-C9-O11-H30 180°; C1-C2-C12-O13 55°; hydrogen bond N22-H···O13 2.04 Å | 0.071
- 4: C1-C2-C3-C4 73°; C2-C3-C4-N5 16°; N7-C8-C9-O10 176°; C8-C9-O11-H30 180°; C1-C2-C12-O13 49°; hydrogen bond N22-H···O13 2.15 Å | 0.090
- 5: C1-C2-C3-C4 59°; C2-C3-C4-N5 -103°; N7-C8-C9-O10 3°; C8-C9-O11-H30 180°; C1-C2-C12-O13 53°; hydrogen bond N22-H···O13 2.14 Å | 0.095

CS(=O)(=O)[C@H]1OC[C@H](B(O)OC(N)=O)[C@@H]1OC(=O)C1CC1

- 1: C1-S2-C5-O6 163°; C7-C8-B9-O10 5°; C8-B9-O10-H29 -180°; C8-B9-O11-C12 179°; B9-O11-C12-N13 180°; hydrogen bond O10-H···O14 1.84 Å | 0.000
- 2: C1-S2-C5-O6 167°; C7-C8-B9-O10 179°; C8-B9-O10-H29 176°; C8-B9-O11-C12 -174°; B9-O11-C12-N13 179°; hydrogen bond O10-H···O14 1.84 Å | 0.054
- 3: C1-S2-C5-O6 58°; C7-C8-B9-O10 -119°; C8-B9-O10-H29 -4°; C8-B9-O11-C12 15°; B9-O11-C12-N13 -165° | 0.234
- 4: C1-S2-C5-O6 55°; C7-C8-B9-O10 -90°; C8-B9-O10-H29 -179°; C8-B9-O11-C12 -21°; B9-O11-C12-N13 149° | 0.325

CS(=O)(=O)[C@H]1OC[C@@H](B(O)OC(N)=O)[C@H]1OC(=O)C1CC1

- 1: C1-S2-C5-O6 51°; C7-C8-B9-O10 61°; C8-B9-O10-H29 3°; C8-B9-O11-C12 30°; B9-O11-C12-N13 -158°; hydrogen bond O10-H···O3 1.84 Å | 0.000
- 2: C1-S2-C5-O6 46°; C7-C8-B9-O10 178°; C8-B9-O10-H29 176°; C8-B9-O11-C12 177°; B9-O11-C12-N13 -169°; hydrogen bond O10-H···O14 1.84 Å | 0.011
- 3: C1-S2-C5-O6 -46°; C7-C8-B9-O10 178°; C8-B9-O10-H29 -179°; C8-B9-O11-C12 178°; B9-O11-C12-N13 -179°; hydrogen bond O10-H···O14 1.85 Å | 0.067
- 4: C1-S2-C5-O6 167°; C7-C8-B9-O10 177°; C8-B9-O10-H29 -177°; C8-B9-O11-C12 177°; B9-O11-C12-N13 -179°; hydrogen bond O10-H···O14 1.85 Å | 0.131
- 5: C1-S2-C5-O6 -40°; C7-C8-B9-O10 0°; C8-B9-O10-H29 180°; C8-B9-O11-C12 27°; B9-O11-C12-N13 -139°; hydrogen bond N13-H···O18 2.20 Å | 0.135

CS(=O)(=O)[C@H]1OC[C@@H](B(O)OC(N)=O)[C@@H]1OC(=O)C1CC1

- 1: C1-S2-C5-O6 57°; C7-C8-B9-O10 52°; C8-B9-O10-H29 -180°; C8-B9-O11-C12 -177°; B9-O11-C12-N13 174°; hydrogen bond O10-H···O14 1.85 Å | 0.000
- 2: C1-S2-C5-O6 163°; C7-C8-B9-O10 -30°; C8-B9-O10-H29 -178°; C8-B9-O11-C12 -180°; B9-O11-C12-N13 175°; hydrogen bond O10-H···O14 1.85 Å | 0.028
- 3: C1-S2-C5-O6 -51°; C7-C8-B9-O10 55°; C8-B9-O10-H29 179°; C8-B9-O11-C12 -177°; B9-O11-C12-N13 175°; hydrogen bond O10-H···O14 1.84 Å | 0.033
- 4: C1-S2-C5-O6 56°; C7-C8-B9-O10 130°; C8-B9-O10-H29 6°; C8-B9-O11-C12 -26°; B9-O11-C12-N13 164°; hydrogen bond O10-H···O18 1.77 Å | 0.099
- 5: C1-S2-C5-O6 159°; C7-C8-B9-O10 91°; C8-B9-O10-H29 -4°; C8-B9-O11-C12 15°; B9-O11-C12-N13 -161°; hydrogen bond O10-H···O3 1.73 Å | 0.236